Computed reaction thermochemistry (isolated molecules, 298.15 K, from a machine-learned potential, ±3 kJ/mol):

| reaction | ΔH (kJ/mol) | ΔG (kJ/mol) |
| --- | --- | --- |
| COC(=O)C(C)(C)CC#N + methane, C → ethane, CC + COC(=O)C(C)CC#N | 21 | 15 |
| COC(=O)C(C)(C)CC#N + chlorine, ClCl → COC(=O)C(C)(CCl)CC#N + hydrogen chloride, Cl | -118 | -115 |
| COC(=O)C(C)(C)CC(F)(F)F + methane, C → CCC(C)(C)C(=O)OC + fluoroform, FC(F)F | 34 | 24 |
| COC(=O)C(C)(C)CC(F)(F)F + water, O → CC(C)(CC(F)(F)F)C(=O)O + methanol, CO | 22 | 17 |
| COC(=O)C(C)(C)CC=O + water, O → CC(C)(CC=O)C(=O)O + methanol, CO | 22 | 16 |
| COC(=O)C(C)(C)CC=O + hydrogen peroxide, OO → COC(=O)C(C)(C)CC(=O)O + water, O | -371 | -366 |
| COC(=O)C(C)(C)CCN + chlorine, ClCl → COC(=O)C(C)(C)CC(N)Cl + hydrogen chloride, Cl | -150 | -148 |
| COC(=O)C(C)(C)CCN + methane, C → CCCN + COC(=O)C(C)C | 23 | 6 |
| COC(=O)C(C)(C)CCl + water, O → CC(C)(CCl)C(=O)O + methanol, CO | 23 | 18 |
| COC(=O)C(C)(C)CCl + chlorine, ClCl → COC(=O)C(C)(C)C(Cl)Cl + hydrogen chloride, Cl | -110 | -107 |
| COC(=O)C(C)(C)CN + methane, C → CC(C)CN + methyl acetate, COC(C)=O | 21 | 6 |
| COC(=O)C(C)(C)CN + water, O → CC(C)(CN)C(=O)O + methanol, CO | 18 | 15 |
| COC(=O)C(C)(C)CNC(C)=O + chlorine, ClCl → COC(=O)C(C)(CCl)CNC(C)=O + hydrogen chloride, Cl | -117 | -112 |
| COC(=O)C(C)(C)CNC(C)=O + methane, C → CCNC(C)=O + COC(=O)C(C)C | 31 | 16 |
| COC(=O)C(C)(C)CO + methane, C → methanol, CO + COC(=O)C(C)(C)C | 33 | 23 |
| COC(=O)C(C)(C)CO + chlorine, ClCl → CC(C)(CO)C(=O)OCCl + hydrogen chloride, Cl | -118 | -115 |
| COC(=O)C(C)(C)Cc1ccccc1 + chlorine, ClCl → COC(=O)C(C)(C)Cc1ccccc1Cl + hydrogen chloride, Cl | -123 | -119 |
| COC(=O)C(C)(C)Cc1ccccc1 + chlorine, ClCl → COC(=O)C(C)(C)Cc1cccc(Cl)c1 + hydrogen chloride, Cl | -125 | -122 |
| COC(=O)CC(C)(C)C(=O)O + water, O → CC(C)(CC(=O)O)C(=O)O + methanol, CO | 21 | 15 |
| COC(=O)CC(C)(C)C(=O)O + methane, C → acetic acid, CC(=O)O + COC(=O)CC(C)C | 14 | -1 |
| COC(=O)CC(C)(C)C(C)(C)C + chlorine, ClCl → COC(=O)CC(C)(CCl)C(C)(C)C + hydrogen chloride, Cl | -114 | -110 |
| COC(=O)CC(C)(C)C(C)(C)C + water, O → CC(C)(C)C(C)(C)CC(=O)O + methanol, CO | 22 | 16 |
| COC(=O)CC(C)(C)C(N)=O + water, O → COC(=O)CC(C)(C)C(=O)O + ammonia, N | 5 | 5 |
| COC(=O)CC(C)(C)C(N)=O + chlorine, ClCl → COC(=O)CC(C)(CCl)C(N)=O + hydrogen chloride, Cl | -117 | -113 |